## Computed electron affinities of radicals (isolated molecules, 298.15 K, ±2 kJ/mol)

radical: anion, electron affinity (kJ/mol)
C#Cc1nc(C[NH])c[nH]1: C#Cc1nc(C[NH-])c[nH]1, 90
C#CC1=NC(CN)=C[N]1: C#Cc1nc(CN)c[n-]1, 276
[C]#Cc1nc(CN)c[nH]1: [C-]#Cc1nc(CN)c[nH]1, 321